**Isomers of C8H15O2P, computed (gas phase, 298.15 K, ±0.2 kcal/mol)**

| isomer | ΔH relative to the lowest isomer listed (kcal/mol) |
| --- | --- |
| C=CO[C@@H](/C=C/P(C)C)CO | 0.0 |
| C=CO[C@@H](/C=C\P(C)C)CO | 1.2 |